## Computed electron affinities of radicals (gas phase, 298.15 K, from a machine-learned potential, ±3 kJ/mol)

radical: anion, electron affinity (kJ/mol)
[O]Cc1cccc(C(=O)OCC2CC2)c1: O=C(OCC1CC1)c1cccc(C[O-])c1, 225